Calculated bond lengths and angles (isolated molecules, atoms numbered as in the SMILES, hydrogens last)

**CC(C)(C)[C@@H](O)CC=O**

bond: length (Å)
C1-C2: 1.529
C2-C3: 1.527
C2-C4: 1.528
C2-C5: 1.535
C5-O6: 1.419
C5-C7: 1.523
C7-C8: 1.501
C8=O9: 1.211
C1-H10: 1.092
C1-H11: 1.087
C1-H12: 1.090
C3-H13: 1.091
C3-H14: 1.089
C3-H15: 1.091
C4-H16: 1.090
C4-H17: 1.092
C4-H18: 1.090
C5-H19: 1.098
O6-H20: 0.963
C7-H21: 1.093
C7-H22: 1.094
C8-H23: 1.104

angle: value (degrees)
C1-C2-C3: 109.2
C1-C2-C4: 108.7
C1-C2-C5: 108.0
C3-C2-C4: 109.8
C3-C2-C5: 111.2
C4-C2-C5: 109.8
C2-C5-O6: 108.1
C2-C5-C7: 114.5
O6-C5-C7: 109.5
C5-C7-C8: 113.1
C7-C8-O9: 124.5

**COC[C@@H](O)CC=O**

bond: length (Å)
C1-O2: 1.409
O2-C3: 1.409
C3-C4: 1.512
C4-O5: 1.415
C4-C6: 1.518
C6-C7: 1.499
C7=O8: 1.211
C1-H9: 1.094
C1-H10: 1.086
C1-H11: 1.094
C3-H12: 1.095
C3-H13: 1.097
C4-H14: 1.094
O5-H15: 0.962
C6-H16: 1.093
C6-H17: 1.095
C7-H18: 1.103

angle: value (degrees)
C1-O2-C3: 111.6
O2-C3-C4: 108.3
C3-C4-O5: 106.0
C3-C4-C6: 111.5
O5-C4-C6: 111.5
C4-C6-C7: 113.0
C6-C7-O8: 124.0